Acidities of COc1ccncc1C(=O)O (calculated, isolated molecules, 298.15 K, ±2 kJ/mol)

ion formed: atom, deprotonation enthalpy (kJ/mol)
COc1ccncc1C(=O)[O-]: O, 1412